Computed conformers (gas phase, atoms numbered as in the SMILES, hydrogens last, from a machine-learned potential, ±0.004 eV):

**C=C(/C=N/O)[C@@H]1SC[C@](N)(Br)[C@@H](SC)[C@H]1SC**

| conformer | shape | relative energy (eV) |
| --- | --- | --- |
| 1 | C1-C2-C3-N4 -177°; C3-N4-O5-H21 -179°; C1-C2-C6-S7 32°; C8-C9-N10-H25 177°; C9-C12-S13-C14 -102° | 0.000 |
| 2 | C1-C2-C3-N4 177°; C3-N4-O5-H21 -179°; C1-C2-C6-S7 84°; C8-C9-N10-H25 58°; C9-C12-S13-C14 -112°; C2 on C6 equatorial; N10 on C9 equatorial; Br11 on C9 axial; S13 on C12 axial; S16 on C15 equatorial | 0.031 |
| 3 | C1-C2-C3-N4 -24°; C3-N4-O5-H21 179°; C1-C2-C6-S7 -117°; C8-C9-N10-H25 58°; C9-C12-S13-C14 -111°; C2 on C6 equatorial; N10 on C9 equatorial; Br11 on C9 axial; S13 on C12 axial; S16 on C15 equatorial | 0.054 |
| 4 | C1-C2-C3-N4 -25°; C3-N4-O5-H21 179°; C1-C2-C6-S7 -117°; C8-C9-N10-H25 -172°; C9-C12-S13-C14 -114°; C2 on C6 equatorial; N10 on C9 equatorial; Br11 on C9 axial; S13 on C12 axial; S16 on C15 equatorial | 0.083 |
| 5 | C1-C2-C3-N4 179°; C3-N4-O5-H21 -180°; C1-C2-C6-S7 -105°; C8-C9-N10-H25 51°; C9-C12-S13-C14 -129° | 0.101 |

**C=C(/C=N/O)c1cc(C)c(F)c2c1O[C@@H](CCc1nnon1)C2**

| conformer | shape | relative energy (eV) |
| --- | --- | --- |
| 1 | C1-C2-C3-N4 174°; C3-N4-O5-H27 -177°; C1-C2-C6-C7 -55°; O14-C15-C16-C17 -61°; C15-C16-C17-C18 176°; hydrogen bond O5-H···N19 2.03 Å | 0.000 |
| 2 | C1-C2-C3-N4 171°; C3-N4-O5-H27 176°; C1-C2-C6-C7 -58°; O14-C15-C16-C17 -56°; C15-C16-C17-C18 -69° | 0.170 |
| 3 | C1-C2-C3-N4 175°; C3-N4-O5-H27 179°; C1-C2-C6-C7 134°; O14-C15-C16-C17 -66°; C15-C16-C17-C18 69° | 0.199 |
| 4 | C1-C2-C3-N4 -171°; C3-N4-O5-H27 -179°; C1-C2-C6-C7 56°; O14-C15-C16-C17 60°; C15-C16-C17-C18 -71° | 0.207 |
| 5 | C1-C2-C3-N4 -171°; C3-N4-O5-H27 -180°; C1-C2-C6-C7 55°; O14-C15-C16-C17 -178°; C15-C16-C17-C18 62° | 0.255 |

**C=C(/C=N\O)c1cc(C)c(F)c2c1O[C@@H](CCc1nnon1)C2**

| conformer | shape | relative energy (eV) |
| --- | --- | --- |
| 1 | C1-C2-C3-N4 146°; C3-N4-O5-H27 177°; C1-C2-C6-C7 -41°; O14-C15-C16-C17 73°; C15-C16-C17-C18 -165°; hydrogen bond O5-H···N19 2.12 Å | 0.000 |
| 2 | C1-C2-C3-N4 8°; C3-N4-O5-H27 177°; C1-C2-C6-C7 45°; O14-C15-C16-C17 -54°; C15-C16-C17-C18 79° | 0.058 |
| 3 | C1-C2-C3-N4 -22°; C3-N4-O5-H27 -176°; C1-C2-C6-C7 -46°; O14-C15-C16-C17 -56°; C15-C16-C17-C18 -70° | 0.072 |
| 4 | C1-C2-C3-N4 6°; C3-N4-O5-H27 178°; C1-C2-C6-C7 45°; O14-C15-C16-C17 60°; C15-C16-C17-C18 -179° | 0.106 |
| 5 | C1-C2-C3-N4 -8°; C3-N4-O5-H27 -178°; C1-C2-C6-C7 -45°; O14-C15-C16-C17 63°; C15-C16-C17-C18 -177° | 0.126 |

**C=C(/C=N/O)c1cc(N(c2cccc(C(N)=O)c2)[C@@H](O)F)nnn1**

| conformer | shape | relative energy (eV) |
| --- | --- | --- |
| 1 | C1-C2-C3-N4 -171°; C3-N4-O5-H28 -177°; C1-C2-C6-C7 -155°; C7-C8-N9-C10 -19°; C8-N9-C10-C11 118°; hydrogen bond O5-H···O17 1.87 Å; hydrogen bond O20-H···N22 1.85 Å | 0.000 |
| 2 | C1-C2-C3-N4 176°; C3-N4-O5-H28 -177°; C1-C2-C6-C7 159°; C7-C8-N9-C10 -14°; C8-N9-C10-C11 -115°; hydrogen bond O5-H···O17 1.84 Å; hydrogen bond O20-H···N22 2.28 Å | 0.084 |
| 3 | C1-C2-C3-N4 -169°; C3-N4-O5-H28 180°; C1-C2-C6-C7 -152°; C7-C8-N9-C10 -10°; C8-N9-C10-C11 126° | 0.203 |
| 4 | C1-C2-C3-N4 173°; C3-N4-O5-H28 180°; C1-C2-C6-C7 147°; C7-C8-N9-C10 13°; C8-N9-C10-C11 -131°; hydrogen bond O5-H···O17 1.80 Å | 0.248 |
| 5 | C1-C2-C3-N4 -35°; C3-N4-O5-H28 177°; C1-C2-C6-C7 162°; C7-C8-N9-C10 -13°; C8-N9-C10-C11 117°; hydrogen bond O20-H···N22 1.85 Å | 0.343 |

**C=C(/C=N/O)c1ccc(CCCc2nnsc2F)c(/C=N/O)c1**

| conformer | shape | relative energy (eV) |
| --- | --- | --- |
| 1 | C1-C2-C3-N4 173°; C3-N4-O5-H27 -179°; C1-C2-C6-C7 132°; C8-C9-C10-C11 106°; C9-C10-C11-C12 -52° | 0.000 |
| 2 | C1-C2-C3-N4 32°; C3-N4-O5-H27 -177°; C1-C2-C6-C7 33°; C8-C9-C10-C11 98°; C9-C10-C11-C12 175°; hydrogen bond O22-H···N15 2.16 Å | 0.023 |
| 3 | C1-C2-C3-N4 176°; C3-N4-O5-H27 -179°; C1-C2-C6-C7 135°; C8-C9-C10-C11 69°; C9-C10-C11-C12 56° | 0.061 |
| 4 | C1-C2-C3-N4 -174°; C3-N4-O5-H27 180°; C1-C2-C6-C7 44°; C8-C9-C10-C11 -97°; C9-C10-C11-C12 -177° | 0.131 |
| 5 | C1-C2-C3-N4 175°; C3-N4-O5-H27 178°; C1-C2-C6-C7 135°; C8-C9-C10-C11 0°; C9-C10-C11-C12 179° | 0.194 |

**C=C(/C=N\O)c1ccc(CCCc2nnsc2F)c(/C=N\O)c1**

| conformer | shape | relative energy (eV) |
| --- | --- | --- |
| 1 | C1-C2-C3-N4 146°; C3-N4-O5-H27 171°; C1-C2-C6-C7 -33°; C8-C9-C10-C11 -65°; C9-C10-C11-C12 -68° | 0.000 |
| 2 | C1-C2-C3-N4 23°; C3-N4-O5-H27 176°; C1-C2-C6-C7 -142°; C8-C9-C10-C11 105°; C9-C10-C11-C12 -66° | 0.027 |
| 3 | C1-C2-C3-N4 22°; C3-N4-O5-H27 176°; C1-C2-C6-C7 37°; C8-C9-C10-C11 -54°; C9-C10-C11-C12 -52° | 0.034 |
| 4 | C1-C2-C3-N4 143°; C3-N4-O5-H27 -179°; C1-C2-C6-C7 141°; C8-C9-C10-C11 81°; C9-C10-C11-C12 64° | 0.090 |
| 5 | C1-C2-C3-N4 -143°; C3-N4-O5-H27 179°; C1-C2-C6-C7 -141°; C8-C9-C10-C11 106°; C9-C10-C11-C12 -178° | 0.091 |